# Calculated reaction energies (isolated molecules, 298.15 K, ±0.6 kcal/mol)

reaction: type | ΔH (kcal/mol) | Gibbs energy of reaction (kcal/mol)
- CC(=O)C(C)CCC#N + methane, C ⇌ 2-butanone, CCC(C)=O + CCCC#N: exchange of groups with methane | 4.2 | 1.3
- CC(=O)C(C)CCCO + hydrogen, [H][H] ⇌ CC(O)C(C)CCCO: hydrogenation of the C=O bond | -10.8 | -1.6
- CC(=O)C(C)CCF + chlorine, ClCl ⇌ CC(=O)C(C)(Cl)CCF + hydrogen chloride, Cl: chlorination of a saturated carbon | -29.1 | -27.7
- CC(=O)CCC(C)C + hydroxylamine, NO ⇌ CC(CCC(C)C)=NO + water, O: oxime formation | -11.0 | -9.4
- CC(=O)CCC(C)CO + chlorine, ClCl ⇌ CC(CO)CCC(=O)CCl + hydrogen chloride, Cl: chlorination of a saturated carbon | -23.9 | -23.2
- CC(=O)CCC(C)S + hydrogen, [H][H] ⇌ CC(O)CCC(C)S: hydrogenation of the C=O bond | -12.4 | -3.5
- CC(=O)NC(C)CCF + chlorine, ClCl ⇌ CC(=O)NC(CCl)CCF + hydrogen chloride, Cl: chlorination of a saturated carbon | -29.0 | -28.3
- CC(=O)NC(C)CCS + chlorine, ClCl ⇌ CC(=O)NC(C)CC(S)Cl + hydrogen chloride, Cl: chlorination of a saturated carbon | -28.8 | -28.2
- CC(=O)NCCC(C)C + chlorine, ClCl ⇌ CC(=O)NC(Cl)CC(C)C + hydrogen chloride, Cl: chlorination of a saturated carbon | -31.8 | -31.4
- CC(=O)NCCC(C)F + chlorine, ClCl ⇌ CC(=O)NCCC(F)CCl + hydrogen chloride, Cl: chlorination of a saturated carbon | -27.0 | -25.8
- CC(=O)NCCC(C)N + methane, C ⇌ CCCNC(C)=O + ethylamine, CCN: exchange of groups with methane | 8.3 | 4.9
- CC(=O)NCCC(C)O ⇌ CC(=O)CCNC(C)=O + hydrogen, [H][H]: loss of hydrogen from the alcohol | 15.6 | 5.2